## Electron affinities of radicals (computed, isolated molecules, 298.15 K, machine-learned potential, ±0.02 eV)

radical: anion, electron affinity (eV)
- COC[C]1C(=O)NC(=O)C1C#N: COC[C-]1C(=O)NC(=O)C1C#N, 2.874
- COCC1[C](C#N)C(=O)NC1=O: COCC1C(=O)NC(=O)[C-]1C#N, 3.076
- COCC1C(=O)[N]C(=O)C1C#N: COCC1C(=O)[N-]C(=O)C1C#N, 4.649